Enthalpies of isomers, calculated (gas phase, 298.15 K, ±0.3 kcal/mol)

**C11H8ClF3O2**

isomer	ΔH relative to the lowest isomer listed (kcal/mol)
O=C(/C=C/[C@H](O)C(F)(F)F)c1ccc(Cl)cc1	0.2
O=C(/C=C\[C@H](O)C(F)(F)F)c1ccc(Cl)cc1	0.0

**C5H8OS**

isomer	ΔH relative to the lowest isomer listed (kcal/mol)
CS[C@H]1C=COC1	22.8
O=C1CCC[C@H]1S	0.0
C1C[C@H]2OC[C@H]2S1	22.6
CC#CCSCO	43.5
C#CCSCOC	57.5
CC(=O)C1(S)CC1	18.6
C#CCSCCO	47.5
C=CCSCC=O	22.8
C1CO[C@H]2S[C@H]2C1	21.2
C=C[C@H]1CCOS1	34.6
CS[C@H]1CCC1=O	20.5
O=C[C@H]1CCCS1	4.7

**C17H21N3**

isomer	ΔH relative to the lowest isomer listed (kcal/mol)
c1cc(CN[C@@H]2C[C@@H]3CCC[C@@H]3C2)c2nccnc2c1	0.9
c1cc(CNC2C[C@H]3CCC[C@@H]3C2)c2nccnc2c1	8.5
c1cc(CN[C@H]2C[C@@H]3CCC[C@@H]3C2)c2nccnc2c1	0.0